## Proton affinities, computed (isolated molecules, 298.15 K, ±2 kJ/mol)

### CC(=O)Oc1cccc(NC(=O)CCl)c1

| ion formed | atom | proton affinity (kJ/mol) |
| --- | --- | --- |
| CC(=O)Oc1cccc(NC(=[OH+])CCl)c1 | O | 892.2 |
| CC(=[OH+])Oc1cccc(NC(=O)CCl)c1 | O | 862.2 |
| CC(=O)[OH+]c1cccc(NC(=O)CCl)c1 | O | 770.9 |

### NCc1ccnc(Cl)n1

| ion formed | atom | proton affinity (kJ/mol) |
| --- | --- | --- |
| NCc1ccnc(Cl)[nH+]1 | N | 921.0 |
| [NH3+]Cc1ccnc(Cl)n1 | N | 912.4 |
| NCc1cc[nH+]c(Cl)n1 | N | 901.2 |

### CC(=O)Nc1cccc(S(C)=O)c1

| ion formed | atom | proton affinity (kJ/mol) |
| --- | --- | --- |
| CC(=O)Nc1cccc(S(C)=[OH+])c1 | O | 917.6 |
| CC(=[OH+])Nc1cccc(S(C)=O)c1 | O | 878.8 |

### Clc1cccc(NCC2CC2)c1

| ion formed | atom | proton affinity (kJ/mol) |
| --- | --- | --- |
| Clc1cccc([NH2+]CC2CC2)c1 | N | 915.2 |

### COC1CCC(Br)CC1

| ion formed | atom | proton affinity (kJ/mol) |
| --- | --- | --- |
| C[OH+]C1CCC(Br)CC1 | O | 839.4 |

### CN=C(C)C(C)=O

| ion formed | atom | proton affinity (kJ/mol) |
| --- | --- | --- |
| C[NH+]=C(C)C(C)=O | N | 927.3 |